# Vibrations of C#CCC(=C)CO/C=C\c1ccc(Cl)cc1, C14H13ClO, calculated (gas phase, harmonic)

Vibrational wavenumbers, cm⁻¹: 15, 27, 34, 68, 73, 107, 123, 146, 218, 252, 264, 318, 332, 342, 368, 399, 406, 416, 448, 527, 567, 592, 630, 641, 644, 658, 706, 726, 767, 775, 822, 840, 849, 856, 931, 935, 946, 957, 966, 991, 992, 1005, 1032, 1068, 1120, 1123, 1132, 1203, 1221, 1228, 1256, 1304, 1316, 1320, 1337, 1340, 1389, 1430, 1449, 1461, 1473, 1497, 1530, 1607, 1642, 1702, 1708, 2176, 3035, 3036, 3096, 3115, 3145, 3148, 3178, 3185, 3206, 3211, 3234, 3235, 3462
Zero-point energy: 598 kJ/mol
Entropy at 298.15 K (vibrations below 60 cm^-1 counted as 60): 529.6 J/(mol K)
Rotational constants (GHz): 0.874, 0.231, 0.197